Isomers of C8H10O, computed (gas phase, 298.15 K, machine-learned potential, ±0.19 kcal/mol)

isomer: enthalpy above the lowest of these (kcal/mol)
C=C/C=C\C(=O)C(=C)C: 2.0
C=C/C=C/C(=O)C(=C)C: 0.0